Calculated enthalpies of homolysis (isolated molecules, 298.15 K, ±0.6 kcal/mol)

CC(=O)NCNC(=O)C(CC1CC1)C(F)(F)F

bond,radicals formed,enthalpy of homolysis (kcal/mol)
C-C,[CH3] + O=[C]NCNC(=O)C(CC1CC1)C(F)(F)F,90.1
C-N,C[C]=O + [NH]CNC(=O)C(CC1CC1)C(F)(F)F,99.4
C-N,CC([NH])=O + [CH2]NC(=O)C(CC1CC1)C(F)(F)F,94.1
C-N,[CH2]NC(C)=O + [NH]C(=O)C(CC1CC1)C(F)(F)F,95.7
C-N,CC(=O)NC[NH] + O=[C]C(CC1CC1)C(F)(F)F,101.2
C-C,CC(=O)NCN[C]=O + FC(F)(F)[CH]CC1CC1,87.9
C-C,CC(=O)NCNC(=O)[CH]C(F)(F)F + [CH2]C1CC1,87.8
C-C,[CH2]C(C(=O)NCNC(C)=O)C(F)(F)F + [CH]1CC1,100.8
C-C,CC(=O)NCNC(=O)[CH]CC1CC1 + F[C](F)F,92.8
C-F,CC(=O)NCNC(=O)C(CC1CC1)[C](F)F + [F],126.6
C-H,[CH2]C(=O)NCNC(=O)C(CC1CC1)C(F)(F)F + [H],98.3
N-H,CC(=O)[N]CNC(=O)C(CC1CC1)C(F)(F)F + [H],110.5
C-H,CC(=O)N[CH]NC(=O)C(CC1CC1)C(F)(F)F + [H],93.6
N-H,CC(=O)NC[N]C(=O)C(CC1CC1)C(F)(F)F + [H],111.2
C-H,CC(=O)NCNC(=O)[C](CC1CC1)C(F)(F)F + [H],96.5
C-H,CC(=O)NCNC(=O)C([CH]C1CC1)C(F)(F)F + [H],98.5
C-H,CC(=O)NCNC(=O)C(C[C]1CC1)C(F)(F)F + [H],105.8
C-H,CC(=O)NCNC(=O)C(CC1[CH]C1)C(F)(F)F + [H],108.9

CSC1CCN(N)C(=O)C1

bond,radicals formed,enthalpy of homolysis (kcal/mol)
C-S,[CH3] + NN1CCC([S])CC1=O,74.4
C-S,C[S] + NN1CC[CH]CC1=O,72.2
N-N,CSC1CC[N]C(=O)C1 + [NH2],75.7
C-H,[CH2]SC1CCN(N)C(=O)C1 + [H],93.7
C-H,CS[C]1CCN(N)C(=O)C1 + [H],92.2
C-H,CSC1[CH]CN(N)C(=O)C1 + [H],100.1
C-H,CSC1C[CH]N(N)C(=O)C1 + [H],91.5
N-H,CSC1CCN([NH])C(=O)C1 + [H],83.1
C-H,CSC1[CH]C(=O)N(N)CC1 + [H],94.1